## Calculated electron affinities of radicals (gas phase, 298.15 K, ±0.7 kcal/mol)

radical: anion, electron affinity (kcal/mol)
- ON=CC1C[N]CC1COc1ccnc2nncnc12: ON=CC1C[N-]CC1COc1ccnc2nncnc12, 34.9
- [O]N=CC1CNCC1COc1ccnc2nncnc12: [O-]N=CC1CNCC1COc1ccnc2nncnc12, 54.4
- [O]Cc1ccnc(C(=O)O)n1: O=C(O)c1nccc(C[O-])n1, 65.5
- [O]C(=O)c1nccc(CO)n1: O=C([O-])c1nccc(CO)n1, 85.4
- [C]#Cc1cnc(NS(=O)(=O)c2nnon2)c(B(O)O)n1: [C-]#Cc1cnc(NS(=O)(=O)c2nnon2)c(B(O)O)n1, 92.7
- C#Cc1cnc([N]S(=O)(=O)c2nnon2)c(B(O)O)n1: C#Cc1cnc([N-]S(=O)(=O)c2nnon2)c(B(O)O)n1, 100.0